**Heats of reaction, calculated (isolated molecules, 298.15 K, machine-learned potential, ±0.6 kcal/mol)**

reaction: ΔH (kcal/mol)
- COCC=CC=CC=O + OO → COCC=CC=CC(=O)O + O: -86.7
- COCC=CC=CC=O + C=C → COCC1C=CC(C=O)CC1: -36.6
- COCC=CC=CC=O + BrBr → COCC=CC(Br)C(Br)C=O: -18.7
- COCC=CC=CC=O + NO → COCC=CC=CC=NO + O: -13.8
- N#CCC=CC=CC=O + O → N#CCCC(O)C=CC=O: -7.1
- N#CCC=CC=CC=O + O → NC(=O)CC=CC=CC=O: -17.9
- N#CCC=CC=CC=O + BrBr → N#CCC(Br)C(Br)C=CC=O: -20.7
- N#CCC=CC=CC=O + CO → COC(O)C=CC=CCC#N: -8.1
- O=CC=CC=CB(O)O + [H][H] → OCC=CC=CB(O)O: -13.9
- O=CC=CC=CB(O)O + CN → CN=CC=CC=CB(O)O + O: -6.1
- O=CC=CC=CB(O)O + OO → O=C(O)C=CC=CB(O)O + O: -86.9
- O=CC=CC=CB(O)O + CO → COC(O)C=CC=CB(O)O: -7.8